## Vibrations of C[C@@H]1O[C@H]1c1ccc(N)cc1, C9H11NO (calculated, isolated molecules, harmonic)

Frequencies (harmonic, cm-1): 52, 79, 137, 185, 214, 272, 284, 332, 370, 405, 417, 472, 541, 568, 630, 648, 734, 779, 799, 830, 844, 854, 891, 952, 976, 982, 1033, 1048, 1088, 1092, 1143, 1168, 1178, 1194, 1240, 1277, 1306, 1324, 1355, 1373, 1414, 1462, 1485, 1498, 1514, 1565, 1636, 1658, 1677, 3042, 3111, 3118, 3120, 3136, 3167, 3172, 3184, 3195, 3568, 3670
Zero-point energy: 115.0 kcal/mol
Entropy at 298.15 K (vibrations below 60 cm^-1 counted as 60): 413.7 J/(mol K)
Rotational constants (GHz): 3.625, 0.539, 0.500